## Molecules in contact (computed, gas phase, best geometry found, against the relaxed molecules far apart, machine-learned potential, ±0.004 eV)

pair	interaction energy (eV)
bromide, [Br-] with cyclohexane, C1CCCCC1	-0.032
ethane, CC with neopentane, CC(C)(C)C	-0.064
CC/C=C/C[SiH3] with dimethyl ether, COC	-0.158
formaldehyde, C=O with acetaldehyde, CC=O	-0.206
C[C@@H](Cl)C=O with chloroform, ClC(Cl)Cl	-0.208
OCCO[SiH3] with phenol, Oc1ccccc1	-0.329
methanol, CO with trimethylamine, CN(C)C	-0.352
O=C(O)[C@@H](O)Cl with aniline, Nc1ccccc1	-0.466